Conformers, computed (isolated molecules, atoms numbered as in the SMILES, hydrogens last, from a machine-learned potential, ±0.4 kJ/mol)

**CSCOC(=S)CP(C)C**

| conformer | shape | ΔE (kJ/mol) |
| --- | --- | --- |
| 1 | C1-S2-C3-O4 -68°; S2-C3-O4-C5 -79°; C3-O4-C5-S6 -9°; O4-C5-C7-P8 -72°; C5-C7-P8-C9 -170° | 0.0 |
| 2 | C1-S2-C3-O4 -73°; S2-C3-O4-C5 -179°; C3-O4-C5-S6 1°; O4-C5-C7-P8 89°; C5-C7-P8-C9 60° | 0.7 |
| 3 | C1-S2-C3-O4 71°; S2-C3-O4-C5 178°; C3-O4-C5-S6 1°; O4-C5-C7-P8 88°; C5-C7-P8-C9 -38° | 0.8 |
| 4 | C1-S2-C3-O4 69°; S2-C3-O4-C5 -172°; C3-O4-C5-S6 -4°; O4-C5-C7-P8 -78°; C5-C7-P8-C9 -78° | 3.5 |

**CC(C)(C)CO/C=C\c1ccncc1**

| conformer | shape | ΔE (kJ/mol) |
| --- | --- | --- |
| 1 | C1-C2-C5-O6 -61°; C2-C5-O6-C7 178°; C5-O6-C7-C8 -179°; C7-C8-C9-C10 178° | 0.0 |
| 2 | C1-C2-C5-O6 61°; C2-C5-O6-C7 -176°; C5-O6-C7-C8 -175°; C7-C8-C9-C10 177° | 0.1 |
| 3 | C1-C2-C5-O6 60°; C2-C5-O6-C7 -171°; C5-O6-C7-C8 -178°; C7-C8-C9-C10 -176° | 0.3 |
| 4 | C1-C2-C5-O6 -62°; C2-C5-O6-C7 100°; C5-O6-C7-C8 -168°; C7-C8-C9-C10 175° | 1.0 |

**CC(=O)Nc1ncc(S)cn1**

| conformer | shape | ΔE (kJ/mol) |
| --- | --- | --- |
| 1 | C1-C2-N4-C5 0°; C2-N4-C5-N6 179°; C7-C8-S9-H17 -89° | 0.0 |
| 2 | C1-C2-N4-C5 179°; C2-N4-C5-N6 168°; C7-C8-S9-H17 92° | 16.0 |

**CSCC(=O)C(=O)CBr**

| conformer | shape | ΔE (kJ/mol) |
| --- | --- | --- |
| 1 | C1-S2-C3-C4 -67°; S2-C3-C4-O5 101°; C3-C4-C6-O7 -27°; C4-C6-C8-Br9 -73° | 0.0 |
| 2 | C1-S2-C3-C4 74°; S2-C3-C4-O5 -93°; C3-C4-C6-O7 6°; C4-C6-C8-Br9 -82° | 5.2 |
| 3 | C1-S2-C3-C4 73°; S2-C3-C4-O5 -97°; C3-C4-C6-O7 24°; C4-C6-C8-Br9 -177° | 5.7 |
| 4 | C1-S2-C3-C4 66°; S2-C3-C4-O5 -2°; C3-C4-C6-O7 -23°; C4-C6-C8-Br9 -74° | 12.1 |
| 5 | C1-S2-C3-C4 -69°; S2-C3-C4-O5 4°; C3-C4-C6-O7 -26°; C4-C6-C8-Br9 -73° | 13.2 |

**OC(O)[C@H](O)Cc1ccc(Cl)cc1**

| conformer | shape | ΔE (kJ/mol) |
| --- | --- | --- |
| 1 | H14-O1-C2-O3 -78°; O1-C2-O3-H16 -46°; O1-C2-C4-O5 -55°; C2-C4-O5-H18 -62°; C2-C4-C6-C7 -60°; hydrogen bond O1-H···O5 2.21 Å | 0.0 |
| 2 | H14-O1-C2-O3 47°; O1-C2-O3-H16 75°; O1-C2-C4-O5 -65°; C2-C4-O5-H18 63°; C2-C4-C6-C7 -173°; hydrogen bond O3-H···O5 2.26 Å | 2.2 |
| 3 | H14-O1-C2-O3 -46°; O1-C2-O3-H16 -78°; O1-C2-C4-O5 65°; C2-C4-O5-H18 -60°; C2-C4-C6-C7 -173°; hydrogen bond O3-H···O5 2.24 Å | 4.8 |
| 4 | H14-O1-C2-O3 -68°; O1-C2-O3-H16 -56°; O1-C2-C4-O5 -56°; C2-C4-O5-H18 46°; C2-C4-C6-C7 55°; hydrogen bond O5-H···O1 2.20 Å | 6.5 |
| 5 | H14-O1-C2-O3 51°; O1-C2-O3-H16 65°; O1-C2-C4-O5 -55°; C2-C4-O5-H18 40°; C2-C4-C6-C7 52°; hydrogen bond O5-H···O1 2.24 Å | 6.8 |

**OCC/C=C(/O)Cc1ccccc1**

| conformer | shape | ΔE (kJ/mol) |
| --- | --- | --- |
| 1 | H14-O1-C2-C3 53°; O1-C2-C3-C4 -65°; C2-C3-C4-C5 107°; C4-C5-O6-H20 3°; C4-C5-C7-C8 -113° | 0.0 |
| 2 | H14-O1-C2-C3 -55°; O1-C2-C3-C4 61°; C2-C3-C4-C5 -100°; C4-C5-O6-H20 159°; C4-C5-C7-C8 -127° | 3.1 |
| 3 | H14-O1-C2-C3 -54°; O1-C2-C3-C4 62°; C2-C3-C4-C5 -105°; C4-C5-O6-H20 5°; C4-C5-C7-C8 -95° | 3.6 |
| 4 | H14-O1-C2-C3 -176°; O1-C2-C3-C4 -179°; C2-C3-C4-C5 -100°; C4-C5-O6-H20 -2°; C4-C5-C7-C8 83° | 7.7 |
| 5 | H14-O1-C2-C3 -58°; O1-C2-C3-C4 57°; C2-C3-C4-C5 81°; C4-C5-O6-H20 -160°; C4-C5-C7-C8 130° | 9.5 |